Bonds broken and formed (computed, gas phase, 298.15 K, bond dissociation enthalpies in kJ/mol, from a machine-learned potential, ±2 kJ/mol)

C#CN1CCC(NC(C)=O)C1 + ammonia (N) -> acetamide (CC(N)=O) + C#CN1CCC(N)C1: ΔH 20.9 kJ/mol
  broken: C-N in C#CN1CCC(NC(C)=O)C1 402.8, N-H in ammonia (N) 448.6
  formed: C-N in acetamide (CC(N)=O) 410.2, N-H in C#CN1CCC(N)C1 420.3